**Bonds broken and formed (calculated, isolated molecules, 298.15 K, bond dissociation enthalpies in kcal/mol, from a machine-learned potential, ±0.8 kcal/mol)**

COC(=O)C1CC(C(=O)Nc2nncs2)c2c(C=O)cccc21 + OO → ONc1nncs1 + COC(=O)C1CC(C(=O)O)c2c(C=O)cccc21: ΔH -20.2 kcal/mol
  broken: N-C in COC(=O)C1CC(C(=O)Nc2nncs2)c2c(C=O)cccc21 90.3, O-O in OO 50.1
  formed: N-O in ONc1nncs1 49.2, C-O in COC(=O)C1CC(C(=O)O)c2c(C=O)cccc21 111.4